Calculated reaction energies (isolated molecules, 298.15 K, from a machine-learned potential, ±0.6 kcal/mol)

reaction: heat of reaction (kcal/mol) | Gibbs energy of reaction (kcal/mol)
OB(O)CO[SiH3] + chlorine, ClCl = OB(O)C(Cl)O[SiH3] + hydrogen chloride, Cl: -30.2 | -29.6
ON=CB(O)O + hydrogen, [H][H] = ONCB(O)O: -11.9 | -3.4
C=Cc1nc(C=O)co1 + chlorine, ClCl = C=Cc1nc(C=O)c(Cl)o1 + hydrogen chloride, Cl: -24.8 | -24.3
C=Cc1nc(C=O)co1 + hydrogen peroxide, OO = C=Cc1nc(C(=O)O)co1 + water, O: -86.7 | -85.1
C=Cc1nc(C=O)co1 + 1,3-butadiene, C=CC=C = O=Cc1coc(C2CC=CCC2)n1: -38.2 | -23.7
C=Cc1nc(C=O)co1 + methane, C = ethylene, C=C + Cc1nc(C=O)co1: 5.8 | 4.5
NC1CC1C(F)(F)F + methane, C = CC1CC1N + fluoroform, FC(F)F: 9.7 | 8.1
NC1CC1C(F)(F)F + chlorine, ClCl = NC1CC1(Cl)C(F)(F)F + hydrogen chloride, Cl: -24.0 | -23.3
NC1CC1C(F)(F)F + hydrogen, [H][H] = NCCCC(F)(F)F: -34.7 | -27.1
NC1CC1C(F)(F)F + hydrogen, [H][H] = CC(CN)C(F)(F)F: -34.9 | -26.9
OB(O)C1COCN1 + chlorine, ClCl = OB(O)C1COC(Cl)N1 + hydrogen chloride, Cl: -29.6 | -29.5
OB(O)C1COCN1 + chlorine, ClCl = OB(O)C1NCOC1Cl + hydrogen chloride, Cl: -31.8 | -31.1
NC(=O)CC1CC1 + hydrogen, [H][H] = CC(C)CC(N)=O: -38.8 | -30.3
NC(=O)CC1CC1 + methane, C = ethylcyclopropane, CCC1CC1 + formamide, NC=O: 7.9 | 6.5
NC(=O)CC1CC1 + water, O = ammonia, N + carboxymethylcyclopropane, O=C(O)CC1CC1: 0.1 | 1.0
NC(=O)CC1CC1 + chlorine, ClCl = NC(=O)C(Cl)C1CC1 + hydrogen chloride, Cl: -30.2 | -28.7
O=S(=O)(CF)NCCO + methane, C = CCNS(=O)(=O)CF + methanol, CO: 6.8 | 4.6
O=S(=O)(CF)NCCO + chlorine, ClCl = O=S(=O)(CF)NCC(O)Cl + hydrogen chloride, Cl: -33.5 | -32.6
O=S(=O)(CF)NCCO + methane, C = ethanol, CCO + CNS(=O)(=O)CF: 5.8 | 3.5
O=S(=O)(CF)NCCO + chlorine, ClCl = O=S(=O)(CF)NC(Cl)CO + hydrogen chloride, Cl: -30.6 | -29.5
C#CCOC=CCF + hydrogen chloride, Cl = C#CCOCC(Cl)CF: -11.3 | -0.7
C#CCOC=CCF + methane, C = acetylene, C#C + CCOC=CCF: 2.1 | 2.1
C#CCOC=CCF + hydrogen, [H][H] = C=CCOC=CCF: -43.0 | -34.1
C#CCOC=CCF + hydrogen, [H][H] = C#CCOCCCF: -27.6 | -19.1